# Molecules in contact (calculated, isolated molecules, best geometry found, against the relaxed molecules far apart, ±0.004 eV)

pair: energy gained on contact (eV) | closest contact
CC#CO with Fc1ccccc1: 0.238 | H···C 2.45 Å